Geometry and vibrations of CC(=O)O[C@H]1CCC(=O)[C@H](OC(C)=O)C1, C10H14O5, computed (isolated molecules, Å, at the energy minimum)

29
CC(=O)O[C@H]1CCC(=O)[C@H](OC(C)=O)C1
H -2.7174 -3.9588 0.0196
O -0.7052 2.2629 2.1768
H 0.7584 3.1460 4.0932
H 1.7259 1.6486 4.0388
H 2.1618 3.0043 3.0063
C 1.0955 -0.6321 -0.0734
H -0.0941 -0.3825 -3.3083
C 1.3247 2.4757 3.4574
C 0.4400 1.9531 2.3701
H 1.0668 -1.4216 0.6746
H -3.1192 -2.8491 -1.3162
O 0.9285 2.7671 -0.4550
H -0.6386 0.3937 0.7124
C 0.4208 -0.0164 -2.4212
C -0.2550 1.2587 -1.9033
H -1.3083 1.0509 -1.7034
C -2.5812 -2.9596 -0.3774
O -0.2285 -3.4711 -0.3367
C 0.3993 0.6146 0.4573
H -2.9777 -2.2235 0.3194
H 2.1438 -0.3971 -0.2686
C 0.4544 -1.1089 -1.3681
H -0.1865 2.0709 -2.6226
O -0.9212 -1.4815 -1.1287
H 1.4507 0.2063 -2.7073
O 1.1013 1.0475 1.6097
C -1.1202 -2.7058 -0.5953
C 0.3984 1.6947 -0.6157
H 0.9828 -1.9871 -1.7341

Harmonic vibrations (cm^-1): 38, 46, 50, 71, 78, 86, 107, 119, 142, 197, 224, 276, 309, 327, 352, 404, 440, 455, 494, 575, 602, 610, 639, 642, 673, 730, 774, 848, 878, 907, 929, 943, 984, 992, 1021, 1048, 1064, 1071, 1073, 1098, 1129, 1145, 1148, 1178, 1239, 1260, 1276, 1282, 1322, 1344, 1351, 1373, 1388, 1396, 1404, 1415, 1419, 1480, 1480, 1480, 1488, 1488, 1489, 1504, 1792, 1801, 1812, 3049, 3056, 3056, 3065, 3067, 3073, 3101, 3107, 3124, 3132, 3140, 3143, 3182, 3183
Zero-point energy: 620 kJ/mol
Entropy at 298.15 K (vibrations below 60 cm^-1 counted as 60): 528.5 J/(mol K)
Rotational constants (GHz): 0.954, 0.378, 0.321